**Calculated bond strengths (isolated molecules, 298.15 K, ±2 kJ/mol)**

CSc1ccc(N(C)C)[nH]1

| bond | radicals formed | bond dissociation enthalpy (kJ/mol) |
| --- | --- | --- |
| C-S | methyl radical ([CH3]) + CN(C)c1ccc([S])[nH]1 | 222.6 |
| C-S | C[S] + CN(C)c1cc[c][nH]1 | 393.4 |
| C-N | CSc1cc[c][nH]1 + C[N]C | 421.7 |
| C-N | C[N]c1ccc(SC)[nH]1 + methyl radical ([CH3]) | 253.5 |
| C-H | [CH2]Sc1ccc(N(C)C)[nH]1 + hydrogen atom ([H]) | 395.9 |
| C-H | CSc1[c]cc(N(C)C)[nH]1 + hydrogen atom ([H]) | 499.0 |
| C-H | CSc1c[c]c(N(C)C)[nH]1 + hydrogen atom ([H]) | 498.3 |
| C-H | [CH2]N(C)c1ccc(SC)[nH]1 + hydrogen atom ([H]) | 380.5 |
| N-H | CSC1=CC=C(N(C)C)[N]1 + hydrogen atom ([H]) | 306.5 |

CSc1ccc(O)[nH]1

| bond | radicals formed | bond dissociation enthalpy (kJ/mol) |
| --- | --- | --- |
| C-S | methyl radical ([CH3]) + Oc1ccc([S])[nH]1 | 218.6 |
| C-S | C[S] + Oc1cc[c][nH]1 | 385.6 |
| C-O | CSc1cc[c][nH]1 + hydroxyl radical ([OH]) | 470.5 |
| C-H | [CH2]Sc1ccc(O)[nH]1 + hydrogen atom ([H]) | 385.0 |
| C-H | CSc1[c]cc(O)[nH]1 + hydrogen atom ([H]) | 500.0 |
| C-H | CSc1c[c]c(O)[nH]1 + hydrogen atom ([H]) | 502.6 |
| O-H | CSc1ccc([O])[nH]1 + hydrogen atom ([H]) | 267.1 |
| N-H | CSC1=CC=C(O)[N]1 + hydrogen atom ([H]) | 302.8 |